Calculated positions (Å), relaxed molecules. Atoms in the order of the SMILES, hydrogens last

## C=CC1=CCC[C@@H]1C1CC1

| atom | x (Å) | y (Å) | z (Å) |
| --- | --- | --- | --- |
| C1 | 0.257 | -2.029 | -2.017 |
| C2 | -0.129 | -2.228 | -0.752 |
| C3 | 0.004 | -1.268 | 0.331 |
| C4 | -0.355 | -1.509 | 1.604 |
| C5 | -0.098 | -0.334 | 2.504 |
| C6 | 0.831 | 0.537 | 1.642 |
| C7 | 0.512 | 0.155 | 0.183 |
| C8 | -0.540 | 1.061 | -0.425 |
| C9 | -0.163 | 2.465 | -0.808 |
| C10 | -0.487 | 1.451 | -1.872 |
| H11 | 0.138 | -2.800 | -2.763 |
| H12 | 0.697 | -1.094 | -2.333 |
| H13 | -0.564 | -3.184 | -0.480 |
| H14 | -0.806 | -2.433 | 1.939 |
| H15 | -1.033 | 0.181 | 2.742 |
| H16 | 0.358 | -0.620 | 3.452 |
| H17 | 1.867 | 0.271 | 1.862 |
| H18 | 0.712 | 1.604 | 1.819 |
| H19 | 1.409 | 0.206 | -0.440 |
| H20 | -1.532 | 0.937 | -0.006 |
| H21 | 0.874 | 2.745 | -0.689 |
| H22 | -0.872 | 3.256 | -0.623 |
| H23 | 0.338 | 1.078 | -2.461 |
| H24 | -1.416 | 1.555 | -2.412 |

Bonds of each atom but hydrogen, with their lengths:
C1: C2 1.337, H11 1.079, H12 1.081
C2: C1 1.337, C3 1.453, H13 1.085
C3: C2 1.453, C4 1.344, C7 1.518
C4: C3 1.344, C5 1.502, H14 1.081
C5: C4 1.502, C6 1.538, H15 1.094, H16 1.090
C6: C5 1.538, C7 1.542, H17 1.092, H18 1.088
C7: C3 1.518, C6 1.542, C8 1.516, H19 1.093
C8: C7 1.516, C9 1.503, C10 1.500, H20 1.084
C9: C8 1.503, C10 1.505, H21 1.081, H22 1.078
C10: C8 1.500, C9 1.505, H23 1.080, H24 1.080

Angles: C1–C2–C3 125°, C2–C3–C4 124°, C2–C3–C7 125°, C4–C3–C7 110°, C3–C4–C5 112°, C4–C5–C6 102°, C5–C6–C7 105°, C3–C7–C6 102°, C3–C7–C8 112°, C6–C7–C8 112°, C7–C8–C9 119°, C7–C8–C10 121°, C9–C8–C10 60°, C8–C9–C10 60°, C8–C10–C9 60°

## C[S@@](=O)[C@H](O)/C=C/Oc1ccccc1

| atom | x (Å) | y (Å) | z (Å) |
| --- | --- | --- | --- |
| C1 | 0.835 | 3.222 | 3.785 |
| S2 | 1.335 | 2.345 | 2.303 |
| O3 | 1.690 | 0.961 | 2.748 |
| C4 | -0.387 | 2.068 | 1.630 |
| O5 | -0.928 | 1.057 | 2.414 |
| C6 | -0.249 | 1.733 | 0.184 |
| C7 | -0.571 | 0.534 | -0.293 |
| O8 | -0.484 | 0.267 | -1.627 |
| C9 | -0.325 | -1.049 | -1.992 |
| C10 | 0.320 | -1.980 | -1.185 |
| C11 | 0.459 | -3.288 | -1.643 |
| C12 | -0.023 | -3.656 | -2.893 |
| C13 | -0.650 | -2.706 | -3.694 |
| C14 | -0.806 | -1.403 | -3.248 |
| H15 | 0.478 | 4.212 | 3.506 |
| H16 | 0.059 | 2.647 | 4.286 |
| H17 | 1.717 | 3.307 | 4.415 |
| H18 | -0.945 | 2.993 | 1.787 |
| H19 | -0.164 | 0.505 | 2.678 |
| H20 | 0.145 | 2.493 | -0.478 |
| H21 | -0.968 | -0.255 | 0.330 |
| H22 | 0.726 | -1.688 | -0.228 |
| H23 | 0.960 | -4.014 | -1.019 |
| H24 | 0.093 | -4.671 | -3.242 |
| H25 | -1.024 | -2.982 | -4.671 |
| H26 | -1.294 | -0.651 | -3.852 |

Bonds of each atom but hydrogen, with their lengths:
C1: S2 1.793, H15 1.089, H16 1.088, H17 1.087
S2: C1 1.793, O3 1.496, C4 1.869
O3: S2 1.496
C4: S2 1.869, O5 1.389, C6 1.491, H18 1.092
O5: C4 1.389, H19 0.979
C6: C4 1.491, C7 1.330, H20 1.082
C7: C6 1.330, O8 1.363, H21 1.081
O8: C7 1.363, C9 1.375
C9: O8 1.375, C10 1.391, C14 1.391
C10: C9 1.391, C11 1.393, H22 1.080
C11: C10 1.393, C12 1.389, H23 1.080
C12: C11 1.389, C13 1.392, H24 1.080
C13: C12 1.392, C14 1.386, H25 1.082
C14: C9 1.391, C13 1.386, H26 1.081

Angles: C1–S2–O3 106°, C1–S2–C4 96°, O3–S2–C4 101°, S2–C4–O5 105°, S2–C4–C6 107°, O5–C4–C6 115°, C4–C6–C7 122°, C6–C7–O8 121°, C7–O8–C9 117°, O8–C9–C10 123°, O8–C9–C14 116°, C10–C9–C14 121°, C9–C10–C11 119°, C10–C11–C12 121°, C11–C12–C13 120°, C12–C13–C14 120°, C9–C14–C13 119°

C4 [C@H]: H18, O5, C6 anticlockwise seen from S2
C6=C7 E: C4 and O8 on opposite sides

## N#CCC/C(O)=C/CO

| atom | x (Å) | y (Å) | z (Å) |
| --- | --- | --- | --- |
| N1 | -1.220 | 2.580 | 1.257 |
| C2 | -0.125 | 2.257 | 1.071 |
| C3 | 1.246 | 1.806 | 0.832 |
| C4 | 1.357 | 0.278 | 0.919 |
| C5 | 0.495 | -0.393 | -0.098 |
| O6 | 0.843 | -0.039 | -1.364 |
| C7 | -0.523 | -1.211 | 0.195 |
| C8 | -1.383 | -1.846 | -0.856 |
| O9 | -1.650 | -0.960 | -1.954 |
| H10 | 1.546 | 2.141 | -0.160 |
| H11 | 1.901 | 2.281 | 1.562 |
| H12 | 1.084 | -0.066 | 1.914 |
| H13 | 2.400 | 0.009 | 0.737 |
| H14 | 0.121 | -0.316 | -1.951 |
| H15 | -0.737 | -1.410 | 1.234 |
| H16 | -0.890 | -2.705 | -1.311 |
| H17 | -2.319 | -2.195 | -0.421 |
| H18 | -2.147 | -0.215 | -1.607 |

Bonds of each atom but hydrogen, with their lengths:
N1: C2 1.157
C2: N1 1.157, C3 1.463
C3: C2 1.463, C4 1.534, H10 1.089, H11 1.090
C4: C3 1.534, C5 1.493, H12 1.088, H13 1.092
C5: C4 1.493, O6 1.360, C7 1.338
O6: C5 1.360, H14 0.971
C7: C5 1.338, C8 1.499, H15 1.079
C8: C7 1.499, O9 1.436, H16 1.090, H17 1.090
O9: C8 1.436, H18 0.960

Angles: N1–C2–C3 178°, C2–C3–C4 111°, C3–C4–C5 112°, C4–C5–O6 112°, C4–C5–C7 124°, O6–C5–C7 124°, C5–C7–C8 123°, C7–C8–O9 112°

C5=C7 Z: O6 and C8 on the same side